**Deprotonation enthalpies of COC(=O)CC(=O)CC=[N+]=[N-], calculated (isolated molecules, 298.15 K, ±0.02 eV)**

ion formed                     atom  deprotonation enthalpy (eV)
COC(=O)[CH-]C(=O)CC=[N+]=[N-]  C     14.574
COC(=O)CC(=O)[CH-]C=[N+]=[N-]  C     15.026